Calculated bond dissociation enthalpies (gas phase, 298.15 K, ±0.02 eV):

NCC(CF)C1CO1

| bond | radicals formed | bond dissociation enthalpy (eV) |
| --- | --- | --- |
| C-C | [CH2]N + FC[CH]C1CO1 | 3.458 |
| C-N | amino radical, [NH2] + [CH2]C(CF)C1CO1 | 3.728 |
| C-C | NC[CH]C1CO1 + [CH2]F | 3.820 |
| C-H | N[CH]C(CF)C1CO1 + hydrogen atom, [H] | 3.961 |
| C-C | NC[CH]CF + [CH]1CO1 | 4.146 |
| C-H | NC[C](CF)C1CO1 + hydrogen atom, [H] | 4.157 |
| N-H | [NH]CC(CF)C1CO1 + hydrogen atom, [H] | 4.307 |
| C-H | NCC([CH]F)C1CO1 + hydrogen atom, [H] | 4.333 |
| C-H | NCC(CF)[C]1CO1 + hydrogen atom, [H] | 4.439 |
| C-H | NCC(CF)C1[CH]O1 + hydrogen atom, [H] | 4.503 |
| C-F | [CH2]C(CN)C1CO1 + fluorine atom, [F] | 4.890 |

CC(=O)NC1CNCO1

| bond | radicals formed | bond dissociation enthalpy (eV) |
| --- | --- | --- |
| C-C | methyl radical, [CH3] + O=[C]NC1CNCO1 | 3.841 |
| C-H | CC(=O)N[C]1CNCO1 + hydrogen atom, [H] | 4.102 |
| N-H | CC(=O)NC1C[N]CO1 + hydrogen atom, [H] | 4.111 |
| C-H | CC(=O)NC1CN[CH]O1 + hydrogen atom, [H] | 4.162 |
| C-N | CC([NH])=O + [CH]1CNCO1 | 4.176 |
| C-N | acetyl radical, C[C]=O + [NH]C1CNCO1 | 4.192 |
| C-H | CC(=O)NC1[CH]NCO1 + hydrogen atom, [H] | 4.263 |
| C-H | [CH2]C(=O)NC1CNCO1 + hydrogen atom, [H] | 4.290 |
| N-H | CC(=O)[N]C1CNCO1 + hydrogen atom, [H] | 4.602 |

COC(=O)C=CC(O)S

| bond | radicals formed | bond dissociation enthalpy (eV) |
| --- | --- | --- |
| C-S | COC(=O)C=C[CH]O + sulfanyl radical, [SH] | 2.021 |
| C-O | COC(=O)C=C[CH]S + hydroxyl radical, [OH] | 3.265 |
| C-H | COC(=O)C=C[C](O)S + hydrogen atom, [H] | 3.317 |
| C-O | methyl radical, [CH3] + [O]C(=O)C=CC(O)S | 3.785 |
| S-H | COC(=O)C=CC(O)[S] + hydrogen atom, [H] | 3.802 |
| C-C | [CH]=CC(=O)OC + O[CH]S | 4.169 |
| C-H | [CH2]OC(=O)C=CC(O)S + hydrogen atom, [H] | 4.263 |
| C-O | methoxy radical, C[O] + O=[C]C=CC(O)S | 4.312 |
| O-H | COC(=O)C=CC([O])S + hydrogen atom, [H] | 4.501 |
| C-C | CO[C]=O + [CH]=CC(O)S | 4.606 |
| C-H | COC(=O)C=[C]C(O)S + hydrogen atom, [H] | 4.679 |
| C-H | COC(=O)[C]=CC(O)S + hydrogen atom, [H] | 4.806 |

C#CCCCl

| bond | radicals formed | bond dissociation enthalpy (eV) |
| --- | --- | --- |
| C-C | C#C[CH2] + [CH2]Cl | 3.350 |
| C-Cl | C#CC[CH2] + chlorine atom, [Cl] | 3.693 |
| C-H | C#C[CH]CCl + hydrogen atom, [H] | 3.891 |
| C-H | C#CC[CH]Cl + hydrogen atom, [H] | 4.275 |
| C-C | [C]#C + [CH2]CCl | 5.389 |
| C-H | [C]#CCCCl + hydrogen atom, [H] | 5.790 |

C=CC=CC=CC(C)C

| bond | radicals formed | bond dissociation enthalpy (eV) |
| --- | --- | --- |
| C-C | C=CC=CC=C[CH]C + methyl radical, [CH3] | 2.854 |
| C-H | C=CC=CC=C[C](C)C + hydrogen atom, [H] | 3.254 |
| C-H | C=[C]C=CC=CC(C)C + hydrogen atom, [H] | 4.220 |
| C-H | C=CC=C[C]=CC(C)C + hydrogen atom, [H] | 4.224 |
| C-C | [CH]=CC=CC=C + isopropyl radical, C[CH]C | 4.352 |
| C-H | [CH2]C(C)C=CC=CC=C + hydrogen atom, [H] | 4.419 |
| C-H | C=CC=[C]C=CC(C)C + hydrogen atom, [H] | 4.482 |
| C-H | C=C[C]=CC=CC(C)C + hydrogen atom, [H] | 4.499 |
| C-H | C=CC=CC=[C]C(C)C + hydrogen atom, [H] | 4.731 |
| C-H | [CH]=CC=CC=CC(C)C + hydrogen atom, [H] | 4.849 |
| C-C | vinyl radical, [CH]=C + [CH]=CC=CC(C)C | 5.096 |
| C-C | [CH]=CC=C + [CH]=CC(C)C | 5.127 |

CCC(Br)C(N)=O

| bond | radicals formed | bond dissociation enthalpy (eV) |
| --- | --- | --- |
| C-Br | CC[CH]C(N)=O + bromine atom, [Br] | 2.820 |
| C-C | ethyl radical, [CH2]C + NC(=O)[CH]Br | 3.656 |
| C-C | CC[CH]Br + N[C]=O | 3.704 |
| C-C | methyl radical, [CH3] + [CH2]C(Br)C(N)=O | 3.859 |
| C-H | CC[C](Br)C(N)=O + hydrogen atom, [H] | 3.964 |
| C-H | C[CH]C(Br)C(N)=O + hydrogen atom, [H] | 4.187 |
| C-N | CCC(Br)[C]=O + amino radical, [NH2] | 4.319 |
| C-H | [CH2]CC(Br)C(N)=O + hydrogen atom, [H] | 4.432 |
| N-H | CCC(Br)C([NH])=O + hydrogen atom, [H] | 4.924 |

COc1ccccc1N

| bond | radicals formed | bond dissociation enthalpy (eV) |
| --- | --- | --- |
| C-O | methyl radical, [CH3] + Nc1ccccc1[O] | 2.406 |
| N-H | COc1ccccc1[NH] + hydrogen atom, [H] | 3.863 |
| C-H | [CH2]Oc1ccccc1N + hydrogen atom, [H] | 4.228 |
| C-O | methoxy radical, C[O] + Nc1[c]cccc1 | 4.441 |
| C-N | COc1[c]cccc1 + amino radical, [NH2] | 4.514 |
| C-H | COc1[c]cccc1N + hydrogen atom, [H] | 4.874 |
| C-H | COc1cc[c]cc1N + hydrogen atom, [H] | 4.910 |
| C-H | COc1ccc[c]c1N + hydrogen atom, [H] | 4.910 |
| C-H | COc1c[c]ccc1N + hydrogen atom, [H] | 4.916 |

Brc1cncnn1

| bond | radicals formed | bond dissociation enthalpy (eV) |
| --- | --- | --- |
| C-Br | bromine atom, [Br] + [c]1cncnn1 | 3.339 |
| C-H | Brc1[c]ncnn1 + hydrogen atom, [H] | 4.621 |
| C-H | Brc1cn[c]nn1 + hydrogen atom, [H] | 4.826 |